# Castle cut from germanium, Ge77H110, heated, 1.5 ps at each temperature, calculated

| temperature (K) | bonds left from before heating | pieces | outcome |
| --- | --- | --- | --- |
| 300 | 100% | 1 | holds its shape |
| 700 | 100% | 1 | holds its shape |
| 1100 | 100% | 1 | holds its shape |
| 1600 | 100% | 1 | bends but holds |
| 2200 | 97% | 2 | loses a piece |

Pieces at the end of 2200 K: Ge77H108 and H2